Conformers (calculated, gas phase, atoms numbered as in the SMILES, hydrogens last, ±0.4 kJ/mol)

CN[C@@H]1C[C@@H](NC(C)=O)C[C@H](CCO)[C@@H]1Sc1ccccc1:

{"conformer": "1", "shape": "C1-N2-C3-C4 -173°; C4-C5-N6-C7 -162°; C5-N6-C7-C8 174°; C10-C11-C12-C13 63°; C11-C12-C13-O14 170°; N2 on C3 equatorial; N6 on C5 axial; C12 on C11 equatorial; S16 on C15 axial", "energy_above_the_lowest_kj_per_mol": 0.00}
{"conformer": "2", "shape": "C1-N2-C3-C4 -76°; C4-C5-N6-C7 -144°; C5-N6-C7-C8 -177°; C10-C11-C12-C13 -31°; C11-C12-C13-O14 72°; N2 on C3 axial; N6 on C5 equatorial; C12 on C11 axial; S16 on C15 equatorial; hydrogen bond O14-H···O9 1.91 Å", "energy_above_the_lowest_kj_per_mol": 4.56}
{"conformer": "3", "shape": "C1-N2-C3-C4 -80°; C4-C5-N6-C7 62°; C5-N6-C7-C8 180°; C10-C11-C12-C13 70°; C11-C12-C13-O14 178°; N2 on C3 axial; N6 on C5 equatorial; C12 on C11 axial; S16 on C15 equatorial", "energy_above_the_lowest_kj_per_mol": 9.27}
{"conformer": "4", "shape": "C1-N2-C3-C4 -73°; C4-C5-N6-C7 -75°; C5-N6-C7-C8 -172°; C10-C11-C12-C13 94°; C11-C12-C13-O14 -56°; N2 on C3 equatorial; N6 on C5 axial; C12 on C11 equatorial; S16 on C15 axial", "energy_above_the_lowest_kj_per_mol": 11.62}
{"conformer": "5", "shape": "C1-N2-C3-C4 -174°; C4-C5-N6-C7 -83°; C5-N6-C7-C8 -9°; C10-C11-C12-C13 163°; C11-C12-C13-O14 167°; N2 on C3 equatorial; N6 on C5 axial; C12 on C11 equatorial; S16 on C15 axial", "energy_above_the_lowest_kj_per_mol": 12.83}

CN[C@@H]1C[C@@H](NC(C)=O)C[C@H](CCO)[C@H]1Sc1ccccc1:

{"conformer": "1", "shape": "C1-N2-C3-C4 -72°; C4-C5-N6-C7 -77°; C5-N6-C7-C8 177°; C10-C11-C12-C13 -81°; C11-C12-C13-O14 59°; N2 on C3 equatorial; N6 on C5 axial; C12 on C11 equatorial; S16 on C15 equatorial", "energy_above_the_lowest_kj_per_mol": 0.00}
{"conformer": "2", "shape": "C1-N2-C3-C4 -65°; C4-C5-N6-C7 -76°; C5-N6-C7-C8 -176°; C10-C11-C12-C13 101°; C11-C12-C13-O14 -55°; N2 on C3 equatorial; N6 on C5 axial; C12 on C11 equatorial; S16 on C15 equatorial", "energy_above_the_lowest_kj_per_mol": 0.62}
{"conformer": "3", "shape": "C1-N2-C3-C4 -68°; C4-C5-N6-C7 -158°; C5-N6-C7-C8 -179°; C10-C11-C12-C13 -68°; C11-C12-C13-O14 71°; N2 on C3 equatorial; N6 on C5 axial; C12 on C11 equatorial; S16 on C15 equatorial", "energy_above_the_lowest_kj_per_mol": 2.00}
{"conformer": "4", "shape": "C1-N2-C3-C4 -162°; C4-C5-N6-C7 -153°; C5-N6-C7-C8 -177°; C10-C11-C12-C13 67°; C11-C12-C13-O14 -65°; N2 on C3 axial; N6 on C5 equatorial; C12 on C11 axial; S16 on C15 axial; hydrogen bond O14-H···O9 2.14 Å", "energy_above_the_lowest_kj_per_mol": 3.36}
{"conformer": "5", "shape": "C1-N2-C3-C4 -140°; C4-C5-N6-C7 -152°; C5-N6-C7-C8 -175°; C10-C11-C12-C13 -175°; C11-C12-C13-O14 81°; N2 on C3 axial; N6 on C5 equatorial; C12 on C11 axial; S16 on C15 axial; hydrogen bond O14-H···N2 1.96 Å", "energy_above_the_lowest_kj_per_mol": 13.21}

CN[C@@H]1C[C@@H](NC)[C@H]2N(B(O)O)[C@H](Br)[C@@]2(N)[C@H]1OC(F)(F)F:

{"conformer": "1", "shape": "C1-N2-C3-C4 -155°; C4-C5-N6-C7 -70°; C8-N9-B10-O11 -169°; N9-B10-O11-H36 12°; N9-B10-O12-H37 -177°", "energy_above_the_lowest_kj_per_mol": 0.00}
{"conformer": "2", "shape": "C1-N2-C3-C4 -76°; C4-C5-N6-C7 -89°; C8-N9-B10-O11 10°; N9-B10-O11-H36 -177°; N9-B10-O12-H37 10°", "energy_above_the_lowest_kj_per_mol": 2.70}
{"conformer": "3", "shape": "C1-N2-C3-C4 -79°; C4-C5-N6-C7 -145°; C8-N9-B10-O11 177°; N9-B10-O11-H36 174°; N9-B10-O12-H37 179°", "energy_above_the_lowest_kj_per_mol": 20.42}
{"conformer": "4", "shape": "C1-N2-C3-C4 -74°; C4-C5-N6-C7 -89°; C8-N9-B10-O11 8°; N9-B10-O11-H36 -178°; N9-B10-O12-H37 11°", "energy_above_the_lowest_kj_per_mol": 20.76}
{"conformer": "5", "shape": "C1-N2-C3-C4 -170°; C4-C5-N6-C7 -61°; C8-N9-B10-O11 -18°; N9-B10-O11-H36 169°; N9-B10-O12-H37 170°; hydrogen bond N6-H···O18 2.06 Å", "energy_above_the_lowest_kj_per_mol": 42.29}